Isomers (calculated, gas phase, 298.15 K)

C6H11NO4 (±0.9 kJ/mol):

| isomer | enthalpy above the lowest of these (kJ/mol) |
| --- | --- |
| NC[C@@H]1CO[C@H](C(=O)OO)C1 | 2 |
| NC[C@@H]1CO[C@@H](C(=O)OO)C1 | 0 |

C6H12N2O2S (±0.9 kJ/mol):

| isomer | enthalpy above the lowest of these (kJ/mol) |
| --- | --- |
| OC[C@@]1(/C=N\O)CCSCN1 | 11 |
| OC[C@@]1(/C=N/O)CCSCN1 | 0 |

C10H17N7O5SSi (±1.4 kJ/mol):

| isomer | enthalpy above the lowest of these (kJ/mol) |
| --- | --- |
| CN(C=O)C[Si@@](C)(CS(C)(=O)=O)[C@H](c1noc(O)n1)c1nnn[nH]1 | 21 |
| CN(C=O)C[Si@@](C)(CS(C)(=O)=O)[C@@H](c1noc(O)n1)c1nnn[nH]1 | 0 |

C12H16F3N5O3 (±1.4 kJ/mol):

| isomer | enthalpy above the lowest of these (kJ/mol) |
| --- | --- |
| NC(=O)[C@@H]1C[C@@H]2OC[C@@H]2[C@]1(CCCc1nnn[nH]1)OC(F)(F)F | 22 |
| NC(=O)[C@@H]1C[C@@H]2OC[C@@H]2[C@@]1(CCCc1nnn[nH]1)OC(F)(F)F | 0 |

C7H12O2 (±0.8 kJ/mol):

| isomer | enthalpy above the lowest of these (kJ/mol) |
| --- | --- |
| OCC[C@@H]1O[C@@H]1C1CC1 | 5 |
| OCC[C@@H]1O[C@H]1C1CC1 | 0 |

C6H9ClN2O2 (±0.9 kJ/mol):

| isomer | enthalpy above the lowest of these (kJ/mol) |
| --- | --- |
| CC(=O)N[C@@H]1NC(=O)[C@H]1CCl | 2 |
| CC(=O)N[C@@H]1NC(=O)[C@@H]1CCl | 0 |

C4H8FN (±0.7 kJ/mol):

| isomer | enthalpy above the lowest of these (kJ/mol) |
| --- | --- |
| C/N=C(/C)CF | 4 |
| C/N=C(\C)CF | 0 |

C13H14N8 (±1.3 kJ/mol):

| isomer | enthalpy above the lowest of these (kJ/mol) |
| --- | --- |
| C=C[C@@H](N[C@H](C)c1cccc2ncnnc12)c1nnn[nH]1 | 0 |
| C=C[C@@H](N[C@@H](C)c1cccc2ncnnc12)c1nnn[nH]1 | 0 |